Proton affinities, computed (isolated molecules, 298.15 K, ±0.5 kcal/mol):

C=CC=NC(=O)CC=O:

| ion formed | atom | proton affinity (kcal/mol) |
| --- | --- | --- |
| C=CC=[NH+]C(=O)CC=O | N | 219.7 |
| C=CC=NC(=[OH+])CC=O | O | 209.8 |

Nc1cnc(Cl)nc1:

| ion formed | atom | proton affinity (kcal/mol) |
| --- | --- | --- |
| Nc1cnc(Cl)[nH+]c1 | N | 214.0 |
| [NH3+]c1cnc(Cl)nc1 | N | 193.2 |

Sc1nc(Br)c[nH]1:

| ion formed | atom | proton affinity (kcal/mol) |
| --- | --- | --- |
| Sc1[nH]cc(Br)[nH+]1 | N | 219.9 |
| [SH2+]c1nc(Br)c[nH]1 | S | 177.3 |